Bonds broken and formed, calculated (isolated molecules, 298.15 K, bond dissociation enthalpies in kJ/mol, ±3 kJ/mol)

CC(C)(C)c1cc(Br)c(Cc2ccccc2)o1 + [H][H] → c1ccccc1 + Cc1oc(C(C)(C)C)cc1Br; broken C-C in CC(C)(C)c1cc(Br)c(Cc2ccccc2)o1 362.8, H-H in [H][H] 435.4; formed C-H in c1ccccc1 471.0, C-H in Cc1oc(C(C)(C)C)cc1Br 359.2; ΔH 798.2 - 830.2 = -32.0 kJ/mol